**Computed bonds broken and formed (isolated molecules, 298.15 K, bond dissociation enthalpies in kJ/mol, from a machine-learned potential, ±2 kJ/mol)**

OC=Cc1cccs1 + methane (C) → 2-methylthiophene (Cc1cccs1) + vinyl alcohol (C=CO)
Broken: C-C in OC=Cc1cccs1 517.2, C-H in methane (C) 438.0
Formed: C-C in 2-methylthiophene (Cc1cccs1) 453.0, C-H in vinyl alcohol (C=CO) 473.3
ΔH = 955.2 - 926.3 = 28.9 kJ/mol

OCCC=CC(F)(F)F + water (O) → hydrogen peroxide (OO) + CCC=CC(F)(F)F
Broken: O-C in OCCC=CC(F)(F)F 397.1, O-H in water (O) 496.4
Formed: O-O in hydrogen peroxide (OO) 209.5, C-H in CCC=CC(F)(F)F 427.2
ΔH = 893.5 - 636.7 = 256.8 kJ/mol